Reaction thermochemistry, computed (isolated molecules, 298.15 K, ±0.6 kcal/mol)

reaction: type | ΔH (kcal/mol)
- CC(CS)C[N+](=O)[O-] + 3 hydrogen ([H][H]) = CC(CN)CS + 2 water (O): reduction of the nitro group with hydrogen | -102.3
- CC(CS)C[N+](=O)[O-] + methane (C) = CCC[N+](=O)[O-] + CCS: exchange of groups with methane | 4.7
- CC(CS)C[N+](=O)[O-] + chlorine (ClCl) = CC(CS)C(Cl)[N+](=O)[O-] + hydrogen chloride (Cl): chlorination of a saturated carbon | -24.7
- CC(CS)C[N+](=O)[O-] + chlorine (ClCl) = CC(Cl)(CS)C[N+](=O)[O-] + hydrogen chloride (Cl): chlorination of a saturated carbon | -29.8
- C#Cc1coc(Cl)n1 + hydrogen ([H][H]) = C=Cc1coc(Cl)n1: hydrogenation of the C#C bond to C=C | -44.8
- C#Cc1coc(Cl)n1 + methane (C) = acetylene (C#C) + Cc1coc(Cl)n1: exchange of groups with methane | 3.9
- C#Cc1coc(Cl)n1 + nitric acid (O[N+](=O)[O-]) = C#Cc1nc(Cl)oc1[N+](=O)[O-] + water (O): nitration of the aromatic ring with nitric acid | -19.5
- C#Cc1coc(Cl)n1 + chlorine (ClCl) = C#Cc1nc(Cl)oc1Cl + hydrogen chloride (Cl): chlorination of the aromatic ring | -24.8
- CCC1CCC(N)C1 + chlorine (ClCl) = CC(Cl)C1CCC(N)C1 + hydrogen chloride (Cl): chlorination of a saturated carbon | -33.1
- CCC1CCC(N)C1 + chlorine (ClCl) = CCC1(Cl)CCC(N)C1 + hydrogen chloride (Cl): chlorination of a saturated carbon | -34.0
- CCC1CCC(N)C1 + methane (C) = ethane (CC) + CC1CCC(N)C1: exchange of groups with methane | 2.8